## Conformers (calculated, gas phase, atoms numbered as in the SMILES, hydrogens last, ±0.1 kcal/mol)

### C=Cc1cccc(/C=C/Cc2ccccc2)c1

| conformer | shape | ΔE (kcal/mol) |
| --- | --- | --- |
| 1 | C1-C2-C3-C4 -5°; C6-C7-C8-C9 165°; C8-C9-C10-C11 1°; C9-C10-C11-C12 -89° | 0.00 |
| 2 | C1-C2-C3-C4 -171°; C6-C7-C8-C9 3°; C8-C9-C10-C11 -117°; C9-C10-C11-C12 -127° | 0.05 |
| 3 | C1-C2-C3-C4 -180°; C6-C7-C8-C9 9°; C8-C9-C10-C11 -117°; C9-C10-C11-C12 58° | 0.07 |
| 4 | C1-C2-C3-C4 -165°; C6-C7-C8-C9 165°; C8-C9-C10-C11 -2°; C9-C10-C11-C12 -89° | 0.13 |
| 5 | C1-C2-C3-C4 11°; C6-C7-C8-C9 12°; C8-C9-C10-C11 119°; C9-C10-C11-C12 -65° | 0.13 |

### CC(=O)C/C=C/c1cccc(Br)c1

| conformer | shape | ΔE (kcal/mol) |
| --- | --- | --- |
| 1 | C1-C2-C4-C5 167°; C2-C4-C5-C6 -132°; C5-C6-C7-C8 -20° | 0.00 |
| 2 | C1-C2-C4-C5 88°; C2-C4-C5-C6 -115°; C5-C6-C7-C8 -13° | 0.10 |
| 3 | C1-C2-C4-C5 86°; C2-C4-C5-C6 -114°; C5-C6-C7-C8 167° | 0.17 |
| 4 | C1-C2-C4-C5 171°; C2-C4-C5-C6 -128°; C5-C6-C7-C8 -167° | 0.22 |

### CC(=O)C/C=C/c1cccc(C(=O)O)c1

| conformer | shape | ΔE (kcal/mol) |
| --- | --- | --- |
| 1 | C1-C2-C4-C5 -168°; C2-C4-C5-C6 131°; C5-C6-C7-C8 21°; C10-C11-C12-O13 -180°; C11-C12-O14-H26 -180° | 0.00 |
| 2 | C1-C2-C4-C5 -88°; C2-C4-C5-C6 115°; C5-C6-C7-C8 11°; C10-C11-C12-O13 -179°; C11-C12-O14-H26 -180° | 0.10 |
| 3 | C1-C2-C4-C5 90°; C2-C4-C5-C6 -114°; C5-C6-C7-C8 5°; C10-C11-C12-O13 179°; C11-C12-O14-H26 180° | 0.12 |
| 4 | C1-C2-C4-C5 168°; C2-C4-C5-C6 -132°; C5-C6-C7-C8 -20°; C10-C11-C12-O13 0°; C11-C12-O14-H26 -180° | 0.12 |
| 5 | C1-C2-C4-C5 168°; C2-C4-C5-C6 -132°; C5-C6-C7-C8 162°; C10-C11-C12-O13 0°; C11-C12-O14-H26 -180° | 0.26 |

### CC(=O)C/C=C/c1cccc(C(C)C)c1

| conformer | shape | ΔE (kcal/mol) |
| --- | --- | --- |
| 1 | C1-C2-C4-C5 -84°; C2-C4-C5-C6 114°; C5-C6-C7-C8 13°; C10-C11-C12-C13 -115° | 0.00 |
| 2 | C1-C2-C4-C5 -85°; C2-C4-C5-C6 114°; C5-C6-C7-C8 14°; C10-C11-C12-C13 -62° | 0.04 |
| 3 | C1-C2-C4-C5 84°; C2-C4-C5-C6 -114°; C5-C6-C7-C8 -7°; C10-C11-C12-C13 67° | 0.05 |
| 4 | C1-C2-C4-C5 168°; C2-C4-C5-C6 -132°; C5-C6-C7-C8 -16°; C10-C11-C12-C13 -118° | 0.16 |
| 5 | C1-C2-C4-C5 -166°; C2-C4-C5-C6 132°; C5-C6-C7-C8 19°; C10-C11-C12-C13 -60° | 0.22 |

### CC(=O)C/C=C\c1cccc(C(C)C)c1

| conformer | shape | ΔE (kcal/mol) |
| --- | --- | --- |
| 1 | C1-C2-C4-C5 -59°; C2-C4-C5-C6 -100°; C5-C6-C7-C8 -146°; C10-C11-C12-C13 -118° | 0.00 |
| 2 | C1-C2-C4-C5 68°; C2-C4-C5-C6 101°; C5-C6-C7-C8 146°; C10-C11-C12-C13 -118° | 0.02 |
| 3 | C1-C2-C4-C5 -60°; C2-C4-C5-C6 -101°; C5-C6-C7-C8 -145°; C10-C11-C12-C13 -62° | 0.78 |
| 4 | C1-C2-C4-C5 -64°; C2-C4-C5-C6 -102°; C5-C6-C7-C8 35°; C10-C11-C12-C13 -62° | 1.16 |
| 5 | C1-C2-C4-C5 -72°; C2-C4-C5-C6 -103°; C5-C6-C7-C8 37°; C10-C11-C12-C13 -116° | 1.22 |

### CC(=O)C/C=C/c1cccc(C(F)(F)F)c1

| conformer | shape | ΔE (kcal/mol) |
| --- | --- | --- |
| 1 | C1-C2-C4-C5 167°; C2-C4-C5-C6 -129°; C5-C6-C7-C8 -15°; C10-C11-C12-F13 26° | 0.00 |
| 2 | C1-C2-C4-C5 -89°; C2-C4-C5-C6 114°; C5-C6-C7-C8 13°; C10-C11-C12-F13 31° | 0.22 |
| 3 | C1-C2-C4-C5 -169°; C2-C4-C5-C6 131°; C5-C6-C7-C8 -161°; C10-C11-C12-F13 28° | 0.23 |
| 4 | C1-C2-C4-C5 -88°; C2-C4-C5-C6 113°; C5-C6-C7-C8 -13°; C10-C11-C12-F13 21° | 0.28 |